## Electron affinities of radicals, calculated (isolated molecules, 298.15 K, from a machine-learned potential, ±0.02 eV)

radical,anion,electron affinity (eV)
Cc1ccc(C[NH])[nH]1,Cc1ccc(C[NH-])[nH]1,1.217
C#CCC(O)NC([CH2])=O,C#CCC(O)NC([CH2-])=O,2.037
CC1=CC=C(CN)[N]1,Cc1ccc(CN)[n-]1,2.071
[NH]N=CC(F)F,[NH-]N=CC(F)F,2.116
[CH2]C(=O)Oc1ccsc1,[CH2-]C(=O)Oc1ccsc1,2.156
[NH]C(=N)CCCl,N=C([NH-])CCCl,2.450
C=CCC(C[O])CO,C=CCC(C[O-])CO,2.660
C#CCC([O])NC(C)=O,C#CCC([O-])NC(C)=O,2.852
C#CCC(O)[N]C(C)=O,C#CCC(O)[N-]C(C)=O,3.196
[C]#CCC(O)NC(C)=O,[C-]#CCC(O)NC(C)=O,3.524